## Proton affinities (computed, isolated molecules, 298.15 K, ±3 kJ/mol)

### CP(C)OC(=O)c1nnnc2nsnc12

ion formed                    atom  proton affinity (kJ/mol)
C[PH+](C)OC(=O)c1nnnc2nsnc12  P     916
CP(C)OC(=O)c1[nH+]nnc2nsnc12  N     891
CP(C)OC(=O)c1n[nH+]nc2nsnc12  N     875
CP(C)OC(=O)c1nn[nH+]c2nsnc12  N     851
CP(C)OC(=[OH+])c1nnnc2nsnc12  O     849
CP(C)OC(=O)c1nnnc2ns[nH+]c12  N     819
CP(C)[OH+]C(=O)c1nnnc2nsnc12  O     788
CP(C)OC(=O)c1nnnc2[nH+]snc12  N     787

### CP(C)OC(Cc1cccc2ccccc12)C(C)(C)CS(N)(=O)=O

ion formed                                      atom  proton affinity (kJ/mol)
C[PH+](C)OC(Cc1cccc2ccccc12)C(C)(C)CS(N)(=O)=O  P     979
CP(C)[OH+]C(Cc1cccc2ccccc12)C(C)(C)CS(N)(=O)=O  O     897
CP(C)OC(Cc1cccc2ccccc12)C(C)(C)CS(N)(=O)=[OH+]  O     853

### CP(C)OC1CCOC1

ion formed         atom  proton affinity (kJ/mol)
C[PH+](C)OC1CCOC1  P     977
CP(C)OC1CC[OH+]C1  O     841
CP(C)[OH+]C1CCOC1  O     840

### CP(C)OCC(=O)N(CC(=O)c1ncon1)C(N)=O

ion formed                              atom  proton affinity (kJ/mol)
C[PH+](C)OCC(=O)N(CC(=O)c1ncon1)C(N)=O  P     976
CP(C)OCC(=[OH+])N(CC(=O)c1ncon1)C(N)=O  O     887
CP(C)OCC(=O)N(CC(=O)c1ncon1)C(N)=[OH+]  O     875
CP(C)OCC(=O)N(CC(=O)c1nco[nH+]1)C(N)=O  N     839